Bond lengths and angles of CN1[C@@H](CCO)[C@@H](N)S[C@@]1(Cl)CC(C)(C)C (calculated, isolated molecules, atoms numbered as in the SMILES, hydrogens last):

| bond | length (Å) |
| --- | --- |
| C1-N2 | 1.453 |
| N2-C3 | 1.473 |
| C3-C4 | 1.525 |
| C4-C5 | 1.518 |
| C5-O6 | 1.419 |
| C3-C7 | 1.536 |
| C7-N8 | 1.432 |
| C7-S9 | 1.840 |
| S9-C10 | 1.789 |
| C10-Cl11 | 1.968 |
| C10-C12 | 1.526 |
| C12-C13 | 1.544 |
| C13-C14 | 1.527 |
| C13-C15 | 1.527 |
| C13-C16 | 1.532 |
| C10-N2 | 1.402 |

| angle | value (degrees) |
| --- | --- |
| C1-N2-C3 | 114.9 |
| C1-N2-C10 | 116.9 |
| C3-N2-C10 | 114.6 |
| N2-C3-C4 | 111.1 |
| N2-C3-C7 | 107.2 |
| C4-C3-C7 | 112.3 |
| C3-C4-C5 | 113.9 |
| C4-C5-O6 | 111.8 |
| C3-C7-N8 | 113.9 |
| C3-C7-S9 | 103.0 |
| N8-C7-S9 | 115.9 |
| C7-S9-C10 | 88.0 |
| S9-C10-Cl11 | 105.1 |
| S9-C10-C12 | 115.6 |